Acidities of O=P(O)(O)OCC(O)c1ccncc1 (computed, gas phase, 298.15 K, machine-learned potential, ±0.6 kcal/mol):

| ion formed | atom | deprotonation enthalpy (kcal/mol) |
| --- | --- | --- |
| O=P([O-])(O)OCC(O)c1ccncc1 | O | 316.2 |